## Electron affinities of radicals (calculated, gas phase, 298.15 K, ±0.5 kcal/mol)

radical	anion	electron affinity (kcal/mol)
C1CC[N]C1	C1CC[N-]C1	14.4
CC[CH]C(=O)NCS	CC[CH-]C(=O)NCS	40.1
CC(C)C1C[CH]C(=O)O1	CC(C)C1C[CH-]C(=O)O1	40.1
[CH2]S(=O)N1CCCO1	[CH2-]S(=O)N1CCCO1	43.6
CS(=O)[CH]OB(O)O	CS(=O)[CH-]OB(O)O	44.2
NCCC(F)C[O]	NCCC(F)C[O-]	50.9
[CH2]S(=O)COB(O)O	[CH2-]S(=O)COB(O)O	56.5
CCCC(=O)NC[S]	CCCC(=O)NC[S-]	58.5
C=CCC([O])O	C=CCC([O-])O	59.1
[C]#CN=CC=CCC	[C-]#CN=CC=CCC	62.1
[O]CCc1cnnnc1	[O-]CCc1cnnnc1	62.7
CCCC(=O)[N]CS	CCCC(=O)[N-]CS	70.9
O=C[CH]C=O	O=C[CH-]C=O	71.8
CS(=O)COB([O])O	CS(=O)COB([O-])O	84.4